## Geometry (calculated, isolated molecules, Å, at the energy minimum)

29
C13H14O2
H 2.344 -5.159 2.445
H 1.362 1.642 -1.832
C -1.105 1.721 -0.548
C 0.519 -0.253 -1.046
H 0.939 -0.071 -0.071
C 0.755 0.793 -2.107
C 0.808 -2.746 -0.798
H -2.508 4.432 1.856
C -0.263 2.388 0.345
C 2.254 -4.097 2.245
H -0.020 -1.807 -2.448
C -2.966 3.019 0.304
H 0.662 -3.722 -1.236
H 0.870 0.454 -3.127
H -0.098 3.859 1.890
O 1.742 -1.770 1.194
C -2.461 2.049 -0.555
C 1.435 -2.737 0.536
C 0.424 -1.650 -1.469
O 1.640 -4.000 0.958
H -1.367 0.229 -2.096
C -0.765 3.356 1.204
H -3.125 1.539 -1.241
H 1.636 -3.614 2.998
H 3.233 -3.624 2.234
C -2.119 3.677 1.187
H -4.019 3.259 0.282
C -0.601 0.685 -1.482
H 0.792 2.148 0.378
SMILES: COC(=O)/C=C\[C@H]1C[C@@H]1c1ccccc1